Conformers (calculated, isolated molecules, atoms numbered as in the SMILES, hydrogens last, ±0.004 eV):

**COC(=O)[C@H](N[C@H]1CC[C@H](N)C1)[C@H]1CCCN1**

| conformer | shape | relative energy (eV) |
| --- | --- | --- |
| 1 | C1-O2-C3-O4 2°; O2-C3-C5-N6 -153°; C3-C5-N6-C7 66°; C5-N6-C7-C8 78°; C9-C10-N11-H29 179° | 0.000 |
| 2 | C1-O2-C3-O4 -3°; O2-C3-C5-N6 65°; C3-C5-N6-C7 57°; C5-N6-C7-C8 66°; C9-C10-N11-H29 -54° | 0.019 |
| 3 | C1-O2-C3-O4 1°; O2-C3-C5-N6 -168°; C3-C5-N6-C7 69°; C5-N6-C7-C8 60°; C9-C10-N11-H29 -178° | 0.034 |
| 4 | C1-O2-C3-O4 2°; O2-C3-C5-N6 54°; C3-C5-N6-C7 50°; C5-N6-C7-C8 65°; C9-C10-N11-H29 -55° | 0.042 |
| 5 | C1-O2-C3-O4 0°; O2-C3-C5-N6 22°; C3-C5-N6-C7 86°; C5-N6-C7-C8 -48°; C9-C10-N11-H29 63° | 0.070 |

**COC(=O)[C@H](N[C@H]1CC[C@@H](N)C1)[C@@H]1CCCN1**

| conformer | shape | relative energy (eV) |
| --- | --- | --- |
| 1 | C1-O2-C3-O4 2°; O2-C3-C5-N6 -145°; C3-C5-N6-C7 73°; C5-N6-C7-C8 81°; C9-C10-N11-H29 54° | 0.000 |
| 2 | C1-O2-C3-O4 1°; O2-C3-C5-N6 -145°; C3-C5-N6-C7 59°; C5-N6-C7-C8 67°; C9-C10-N11-H29 -179° | 0.013 |
| 3 | C1-O2-C3-O4 1°; O2-C3-C5-N6 -145°; C3-C5-N6-C7 59°; C5-N6-C7-C8 67°; C9-C10-N11-H29 55° | 0.023 |
| 4 | C1-O2-C3-O4 2°; O2-C3-C5-N6 -174°; C3-C5-N6-C7 90°; C5-N6-C7-C8 77°; C9-C10-N11-H29 55° | 0.026 |
| 5 | C1-O2-C3-O4 1°; O2-C3-C5-N6 -133°; C3-C5-N6-C7 76°; C5-N6-C7-C8 177°; C9-C10-N11-H29 -61° | 0.048 |